Calculated bond dissociation enthalpy by substituent (gas phase, 298.15 K, machine-learned potential, ±2 kJ/mol):

substituent,molecule,product,bond dissociation enthalpy (kJ/mol)
benzyl,COC(=O)N1CCN(Cc2ccccc2)CC1,COC(=O)N1C[CH]N(Cc2ccccc2)CC1 + [H],391
amino,COC(=O)N1CCN(N)CC1,COC(=O)N1C[CH]N(N)CC1 + [H],394
methoxycarbonyl,COC(=O)N1CCN(C(=O)OC)CC1,COC(=O)N1[CH]CN(C(=O)OC)CC1 + [H],395
formyl,COC(=O)N1CCN(C=O)CC1,COC(=O)N1C[CH]N(C=O)CC1 + [H],396
carboxy,COC(=O)N1CCN(C(=O)O)CC1,COC(=O)N1C[CH]N(C(=O)O)CC1 + [H],397